Electron affinities of radicals, computed (isolated molecules, 298.15 K, from a machine-learned potential, ±2 kJ/mol):

radical               anion                  electron affinity (kJ/mol)
CSc1cc(C([NH])=O)no1  CSc1cc(C([NH-])=O)no1  321.0
CSc1cc(C[NH])no1      CSc1cc(C[NH-])no1      121.9